Computed forces (nN, ±0.014) and positions (pm), distorted molecules. Atoms in the order of the SMILES, hydrogens last

CO/C(CC1CC1)=N\CO:

Energy above the relaxed shape: 589 zJ

23
forces, positions
C -7.259 -1.087 -6.291 146.5 5.9 212.0
O -2.138 2.789 0.364 130.0 -66.9 76.6
C 8.565 -6.089 -1.322 59.8 4.5 -31.7
C -6.196 4.172 2.377 35.8 144.7 -18.1
C 3.811 7.045 1.344 -123.1 140.5 25.7
C 5.254 -8.499 -0.799 -185.4 32.9 96.0
C -5.437 6.155 4.512 -221.4 57.3 -42.4
N -0.853 -1.021 1.780 63.3 -54.2 -147.3
C 4.503 8.716 15.542 114.3 -205.0 -164.3
O -2.388 -2.701 -12.280 87.6 -244.1 -278.6
H 2.245 -0.864 0.580 43.7 48.6 232.7
H 3.266 3.393 -0.095 215.6 78.1 194.4
H 1.031 -2.638 2.955 177.3 -71.3 271.2
H 1.289 -0.417 0.749 24.5 193.5 -116.3
H -1.165 -2.858 -2.612 90.1 212.7 60.4
H 0.351 -1.949 -1.578 -154.2 241.7 67.1
H 0.121 1.846 0.156 -131.7 -65.9 102.8
H -3.937 1.520 3.732 -243.2 36.6 177.9
H 2.923 -5.912 -6.470 -202.7 3.4 -120.2
H -0.984 1.372 -0.632 -320.5 94.9 -48.3
H 0.689 0.068 -3.115 68.9 -257.2 -72.0
H -3.368 -0.997 -1.481 230.1 -188.9 -132.5
H -0.322 -2.044 2.584 101.8 -173.2 -348.4

C=C[C@H](OC/C=C\S(C)(=O)=O)C(C)C:

Energy above the relaxed shape: 358 zJ

32
forces, positions
C -11.579 0.765 10.804 -97.9 -191.9 87.3
C 9.744 -0.509 -10.044 -2.9 -185.3 9.7
C 1.238 -1.843 -3.175 97.5 -73.9 0.9
O -0.588 -2.334 2.435 102.8 -14.3 -133.3
C 0.533 4.558 -3.199 -19.4 45.8 -162.1
C -0.705 -2.444 -1.474 -28.4 182.5 -84.0
C 0.682 1.744 0.773 -140.4 250.1 -57.3
S 6.749 2.481 6.284 -306.7 206.8 -113.3
C -3.510 -1.576 -1.395 -353.1 104.9 19.1
O -3.301 2.474 -0.017 -371.3 330.8 -110.5
O -0.489 -3.955 -5.666 -293.2 131.9 -227.9
C 1.844 0.652 -4.379 238.0 -118.9 32.1
C -4.154 2.957 4.876 249.9 -187.5 161.4
C -5.091 -5.322 10.090 341.2 2.7 18.2
H 1.389 0.599 -0.901 -173.9 -272.2 99.0
H 1.047 -1.684 -1.982 -120.4 -110.1 165.3
H -0.395 0.678 1.317 15.8 -262.0 -69.7
H -1.117 3.203 2.895 69.2 0.3 66.1
H 0.779 -0.024 0.088 -110.1 -15.1 -150.6
H -1.026 -0.816 2.808 -6.9 74.7 -274.1
H -0.418 -0.202 0.113 69.1 223.5 -56.7
H -0.893 -1.681 -1.151 -129.1 347.2 -1.3
H -0.269 0.477 -0.453 -294.7 12.7 26.6
H 0.860 -0.924 0.204 -460.5 87.7 -4.3
H 0.743 1.449 1.810 -358.1 157.3 110.0
H -0.182 0.534 0.371 264.1 -192.1 -47.5
H 0.128 0.428 -0.505 183.1 -273.3 176.1
H 2.888 -0.620 0.580 346.5 -219.4 182.8
H 1.377 -2.817 -2.452 216.7 -108.4 246.1
H 1.580 -0.224 -0.657 301.9 72.5 95.7
H 2.519 -0.273 1.245 434.3 -40.1 38.6
H -0.382 4.245 -9.243 344.0 44.9 -67.7

S[SiH2]CC1CC1:

Energy above the relaxed shape: 1423 zJ

16
forces, positions
S 18.328 33.319 -39.146 -3.0 -138.5 -255.0
Si -6.475 -2.450 -0.470 166.6 -13.7 -142.5
C 16.204 -6.379 -1.099 50.7 82.8 -2.3
C 11.267 -6.141 -4.029 -16.0 -1.5 91.6
C -13.839 9.134 15.780 -103.9 67.9 156.5
C 2.928 -2.678 2.542 -161.3 -40.7 65.6
H -15.856 -31.715 40.081 -31.5 -194.7 -185.2
H 0.343 0.532 0.487 258.4 -119.8 -97.8
H 0.342 0.540 0.247 217.9 61.7 -256.9
H -2.500 -1.148 2.652 145.7 147.9 15.1
H -8.548 8.433 -7.700 0.6 142.1 -53.0
H -1.843 -0.338 -0.247 60.5 -63.9 142.5
H 0.427 -3.984 -1.639 -120.6 184.5 153.2
H 1.306 -0.576 -5.547 -127.3 57.1 282.0
H -1.538 3.635 -1.278 -165.6 -148.3 109.1
H -0.546 -0.181 -0.635 -197.4 -16.1 -31.4

CSCN(C)C(=O)CC=O:

Energy above the relaxed shape: 257 zJ

21
forces, positions
C -5.830 1.382 -2.692 90.1 -80.0 239.6
S -1.148 -0.503 1.640 56.0 96.1 246.4
C 3.799 4.254 -0.222 93.6 139.8 81.7
N -4.530 4.356 4.997 20.0 92.9 -29.7
C 1.849 0.928 -0.133 -124.5 129.4 -24.5
C -9.049 -5.211 -10.708 76.3 -8.5 -83.7
O 9.492 -2.545 2.697 182.7 -52.3 -78.6
C -4.831 5.966 4.785 -13.5 -81.9 -204.3
C -2.165 0.210 2.244 -118.1 -171.4 -145.0
O 0.812 -0.057 -2.380 -143.3 -177.3 -24.5
H 5.166 -1.164 -1.475 186.6 -92.3 214.3
H 1.320 0.375 0.728 18.7 -125.5 166.4
H -0.506 -1.253 3.305 67.3 -120.4 331.6
H -0.954 0.140 0.440 199.9 117.6 59.5
H 0.004 -0.585 -0.037 86.8 250.2 83.7
H 0.360 -1.156 -0.193 -132.6 239.4 -11.8
H 0.406 -0.551 1.198 -181.5 81.2 52.4
H -0.747 -0.200 -2.058 -170.9 100.9 -114.3
H 3.899 -2.486 -3.483 44.6 -140.8 -261.3
H 1.597 -2.182 0.992 -70.6 -2.2 -265.9
H 1.053 0.282 0.355 -185.5 -228.3 -214.8

N#Cc1cnco1:

Energy above the relaxed shape: 129 zJ

9
forces, positions
N -0.011 -0.086 -0.012 -239.5 -169.8 113.7
C 0.205 1.121 0.152 -151.6 -106.7 72.4
C 1.398 1.219 -0.607 -43.1 -32.4 20.2
C 0.578 0.606 -0.237 62.7 -65.1 -58.0
N 2.127 -1.659 -1.822 139.0 48.3 -79.2
C 10.715 3.395 -6.201 76.7 140.8 -14.2
O -15.584 -4.743 9.062 -21.8 105.7 41.8
H 0.044 0.012 -0.021 88.1 -160.8 -99.7
H 0.530 0.135 -0.313 103.1 244.6 -4.8

O=C/C(O)=C\C(=O)CC(F)F:

Energy above the relaxed shape: 1552 zJ

17
forces, positions
O 1.725 2.280 0.102 275.5 -13.1 -272.5
C -1.700 -9.049 -2.904 209.9 22.8 -176.9
C 21.965 -2.205 -18.271 143.9 -112.2 -111.4
O 1.070 6.345 -0.878 192.5 -242.9 -152.2
C -28.273 0.376 29.351 60.8 -101.3 -34.1
C -1.146 -4.182 -6.583 -15.7 28.0 36.3
O 0.707 3.835 1.052 1.4 129.7 -24.2
C 21.015 6.213 7.932 -147.6 12.2 117.1
C -11.638 -7.722 -7.083 -194.3 140.2 161.1
F -0.094 6.246 -13.360 -294.2 126.2 57.3
F 0.282 1.220 16.271 -302.2 107.3 230.8
H 0.128 1.911 1.096 161.8 116.3 -165.1
H -1.115 -1.476 0.470 266.1 -210.1 -210.9
H 3.578 2.505 -4.406 -1.6 -189.7 37.2
H -7.061 -9.315 -0.834 -185.4 -74.4 120.7
H -1.215 0.254 -3.129 -81.7 -13.9 229.1
H 1.780 2.763 1.177 -150.8 233.5 158.0